A relaxed molecule, calculated positions (Å). Atoms in the order of the SMILES, hydrogens last

**CC(C)(C)[C@@H]1O[C@@H]1N**

{"atoms": ["C", "C", "C", "C", "C", "O", "C", "N", "H", "H", "H", "H", "H", "H", "H", "H", "H", "H", "H", "H", "H"],
 "positions": [[0.888, 1.474, 0.698], [0.563, 0.023, 0.346], [1.299, -0.921, 1.3], [1.016, -0.276, -1.081], [-0.918, -0.182, 0.596], [-1.557, -1.375, 0.1], [-2.04, -0.085, -0.334], [-1.963, 0.291, -1.693], [1.957, 1.659, 0.587], [0.613, 1.698, 1.728], [0.351, 2.161, 0.042], [1.009, -0.734, 2.335], [1.066, -1.96, 1.063], [2.377, -0.78, 1.217], [0.65, -1.248, -1.412], [0.691, 0.495, -1.777], [2.105, -0.3, -1.112], [-1.165, 0.016, 1.639], [-3.005, 0.165, 0.092], [-1.151, -0.095, -2.147], [-2.785, -0.026, -2.189]]}